# Proton affinities (calculated, isolated molecules, 298.15 K, from a machine-learned potential, ±0.02 eV)

## O=CCC(O)CC1CC1

ion formed	atom	proton affinity (eV)
O=CCC([OH2+])CC1CC1	O	8.865
OC(CC=[OH+])CC1CC1	O	8.818

## O=CCC(O)C[N+](=O)[O-]

ion formed	atom	proton affinity (eV)
O=CCC([OH2+])C[N+](=O)[O-]	O	8.494
O=[N+]([O-])CC(O)CC=[OH+]	O	8.483

## O=[N+]([O-])CC(O)CCO

ion formed	atom	proton affinity (eV)
O=[N+]([O-])CC([OH2+])CCO	O	8.817